# Conformers (computed, isolated molecules, atoms numbered as in the SMILES, hydrogens last, ±0.4 kJ/mol)

## CC[C@@H]1CC[C@H](NC[C@@H]2NCCC[C@@H]2C)c2snnc21

conformer	shape	energy above the lowest (kJ/mol)
1	C1-C2-C3-C4 66°; C5-C6-N7-C8 168°; C6-N7-C8-C9 164°; N7-C8-C9-N10 -62°; C8 on C9 equatorial; C15 on C14 axial	0.0
2	C1-C2-C3-C4 69°; C5-C6-N7-C8 166°; C6-N7-C8-C9 163°; N7-C8-C9-N10 -63°; C8 on C9 equatorial; C15 on C14 axial	0.0
3	C1-C2-C3-C4 -62°; C5-C6-N7-C8 76°; C6-N7-C8-C9 161°; N7-C8-C9-N10 -64°; C8 on C9 equatorial; C15 on C14 axial	3.5
4	C1-C2-C3-C4 -61°; C5-C6-N7-C8 83°; C6-N7-C8-C9 180°; N7-C8-C9-N10 179°; C8 on C9 equatorial; C15 on C14 axial	9.0
5	C1-C2-C3-C4 67°; C5-C6-N7-C8 79°; C6-N7-C8-C9 176°; N7-C8-C9-N10 179°; C8 on C9 equatorial; C15 on C14 axial	9.4

## CC[C@@H]1CC[C@@](NN)(C(F)(F)F)O[C@@H]1C=O

conformer	shape	energy above the lowest (kJ/mol)
1	C1-C2-C3-C4 177°; C5-C6-N7-N8 42°; C6-N7-N8-H28 90°; C5-C6-C9-F10 59°; O13-C14-C15-O16 -148°; C2 on C3 equatorial; N7 on C6 axial; C9 on C6 equatorial; C15 on C14 axial	0.0
2	C1-C2-C3-C4 -56°; C5-C6-N7-N8 -63°; C6-N7-N8-H28 157°; C5-C6-C9-F10 -55°; O13-C14-C15-O16 179°	0.3
3	C1-C2-C3-C4 -176°; C5-C6-N7-N8 -165°; C6-N7-N8-H28 -97°; C5-C6-C9-F10 -178°; O13-C14-C15-O16 163°; C2 on C3 equatorial; N7 on C6 axial; C9 on C6 equatorial; C15 on C14 axial; hydrogen bond N8-H···O13 2.27 Å	10.1
4	C1-C2-C3-C4 -55°; C5-C6-N7-N8 51°; C6-N7-N8-H28 -151°; C5-C6-C9-F10 61°; O13-C14-C15-O16 178°	14.1
5	C1-C2-C3-C4 78°; C5-C6-N7-N8 -169°; C6-N7-N8-H28 -89°; C5-C6-C9-F10 54°; O13-C14-C15-O16 -172°; C2 on C3 axial; N7 on C6 equatorial; C9 on C6 axial; C15 on C14 equatorial	17.1

## CC[C@@H]1CC[C@@](NN)(C(F)(F)F)O[C@H]1C=O

conformer	shape	energy above the lowest (kJ/mol)
1	C1-C2-C3-C4 -64°; C5-C6-N7-N8 -178°; C6-N7-N8-H28 83°; C5-C6-C9-F10 176°; O13-C14-C15-O16 135°; C2 on C3 equatorial; N7 on C6 axial; C9 on C6 equatorial; C15 on C14 equatorial	0.0
2	C1-C2-C3-C4 -74°; C5-C6-N7-N8 47°; C6-N7-N8-H28 -153°; C5-C6-C9-F10 -65°; O13-C14-C15-O16 150°	5.5
3	C1-C2-C3-C4 -72°; C5-C6-N7-N8 -166°; C6-N7-N8-H28 -91°; C5-C6-C9-F10 -65°; O13-C14-C15-O16 -159°	5.6
4	C1-C2-C3-C4 54°; C5-C6-N7-N8 48°; C6-N7-N8-H28 -152°; C5-C6-C9-F10 177°; O13-C14-C15-O16 -162°	9.9
5	C1-C2-C3-C4 -177°; C5-C6-N7-N8 48°; C6-N7-N8-H28 88°; C5-C6-C9-F10 55°; O13-C14-C15-O16 -140°	10.3

## CC[C@@H]1CC[C@](NN)(C(F)(F)F)O[C@@H]1C=O

conformer	shape	energy above the lowest (kJ/mol)
1	C1-C2-C3-C4 -58°; C5-C6-N7-N8 172°; C6-N7-N8-H28 -155°; C5-C6-C9-F10 180°; O13-C14-C15-O16 -171°; C2 on C3 axial; N7 on C6 axial; C9 on C6 equatorial; C15 on C14 equatorial	0.0
2	C1-C2-C3-C4 -57°; C5-C6-N7-N8 176°; C6-N7-N8-H28 34°; C5-C6-C9-F10 62°; O13-C14-C15-O16 2°; C2 on C3 axial; N7 on C6 axial; C9 on C6 equatorial; C15 on C14 equatorial	2.3
3	C1-C2-C3-C4 -59°; C5-C6-N7-N8 -48°; C6-N7-N8-H28 152°; C5-C6-C9-F10 64°; O13-C14-C15-O16 173°	7.2
4	C1-C2-C3-C4 -63°; C5-C6-N7-N8 67°; C6-N7-N8-H28 -152°; C5-C6-C9-F10 176°; O13-C14-C15-O16 165°	7.5
5	C1-C2-C3-C4 -64°; C5-C6-N7-N8 159°; C6-N7-N8-H28 -26°; C5-C6-C9-F10 58°; O13-C14-C15-O16 -153°; hydrogen bond N8-H···O13 2.22 Å	10.5

## CC[C@@H]1CC[C@@](NNC)(C(F)(F)F)C1

conformer	shape	energy above the lowest (kJ/mol)
1	C1-C2-C3-C4 -62°; C5-C6-N7-N8 57°; C6-N7-N8-C9 -158°; C5-C6-C10-F11 -63°	0.0
2	C1-C2-C3-C4 -65°; C5-C6-N7-N8 -170°; C6-N7-N8-C9 159°; C5-C6-C10-F11 50°	8.8
3	C1-C2-C3-C4 -179°; C5-C6-N7-N8 -169°; C6-N7-N8-C9 159°; C5-C6-C10-F11 172°	8.9
4	C1-C2-C3-C4 59°; C5-C6-N7-N8 -169°; C6-N7-N8-C9 158°; C5-C6-C10-F11 175°	13.7
5	C1-C2-C3-C4 -179°; C5-C6-N7-N8 -62°; C6-N7-N8-C9 147°; C5-C6-C10-F11 -180°	14.3

## CC[C@@H]1CC[C@](NNC)(C(F)(F)F)C1

conformer	shape	energy above the lowest (kJ/mol)
1	C1-C2-C3-C4 -179°; C5-C6-N7-N8 167°; C6-N7-N8-C9 -159°; C5-C6-C10-F11 62°	0.0
2	C1-C2-C3-C4 62°; C5-C6-N7-N8 166°; C6-N7-N8-C9 -158°; C5-C6-C10-F11 -178°	4.9
3	C1-C2-C3-C4 -64°; C5-C6-N7-N8 66°; C6-N7-N8-C9 -156°; C5-C6-C10-F11 62°	6.4
4	C1-C2-C3-C4 -180°; C5-C6-N7-N8 58°; C6-N7-N8-C9 -118°; C5-C6-C10-F11 -50°	8.4
5	C1-C2-C3-C4 -64°; C5-C6-N7-N8 58°; C6-N7-N8-C9 -117°; C5-C6-C10-F11 -170°	8.7